**Conformers, calculated (gas phase, atoms numbered as in the SMILES, hydrogens last, machine-learned potential, ±0.4 kJ/mol)**

C=C/C=C(\C(=O)OC)c1ccc(OC)cc1:

| conformer | shape | ΔE (kJ/mol) |
| --- | --- | --- |
| 1 | C1-C2-C3-C4 180°; C3-C4-C5-O6 -26°; C4-C5-O7-C8 -179°; C3-C4-C9-C10 136°; C11-C12-O13-C14 179° | 0.0 |
| 2 | C1-C2-C3-C4 180°; C3-C4-C5-O6 32°; C4-C5-O7-C8 180°; C3-C4-C9-C10 37°; C11-C12-O13-C14 180° | 0.3 |
| 3 | C1-C2-C3-C4 -178°; C3-C4-C5-O6 120°; C4-C5-O7-C8 180°; C3-C4-C9-C10 -145°; C11-C12-O13-C14 1° | 3.0 |
| 4 | C1-C2-C3-C4 179°; C3-C4-C5-O6 -126°; C4-C5-O7-C8 -180°; C3-C4-C9-C10 140°; C11-C12-O13-C14 -180° | 3.7 |
| 5 | C1-C2-C3-C4 180°; C3-C4-C5-O6 -142°; C4-C5-O7-C8 -179°; C3-C4-C9-C10 31°; C11-C12-O13-C14 179° | 3.8 |

C=C/C=C(\C(=O)OC)c1ccccc1:

| conformer | shape | ΔE (kJ/mol) |
| --- | --- | --- |
| 1 | C1-C2-C3-C4 179°; C3-C4-C5-O6 -28°; C4-C5-O7-C8 -180°; C3-C4-C9-C10 -43° | 0.0 |
| 2 | C1-C2-C3-C4 -177°; C3-C4-C5-O6 122°; C4-C5-O7-C8 180°; C3-C4-C9-C10 39° | 3.7 |
| 3 | C1-C2-C3-C4 -177°; C3-C4-C5-O6 127°; C4-C5-O7-C8 -180°; C3-C4-C9-C10 42° | 3.8 |
| 4 | C1-C2-C3-C4 -41°; C3-C4-C5-O6 109°; C4-C5-O7-C8 178°; C3-C4-C9-C10 36° | 17.0 |

C=C/C=C(/C(=O)Oc1ccccc1)[N+](=O)[O-]:

| conformer | shape | ΔE (kJ/mol) |
| --- | --- | --- |
| 1 | C1-C2-C3-C4 179°; C3-C4-C5-O6 5°; C4-C5-O7-C8 180°; C5-O7-C8-C9 -59°; C3-C4-N14-O15 -105° | 0.0 |
| 2 | C1-C2-C3-C4 180°; C3-C4-C5-O6 1°; C4-C5-O7-C8 -180°; C5-O7-C8-C9 91°; C3-C4-N14-O15 88° | 0.9 |
| 3 | C1-C2-C3-C4 -180°; C3-C4-C5-O6 -180°; C4-C5-O7-C8 180°; C5-O7-C8-C9 104°; C3-C4-N14-O15 88° | 3.5 |
| 4 | C1-C2-C3-C4 35°; C3-C4-C5-O6 3°; C4-C5-O7-C8 179°; C5-O7-C8-C9 71°; C3-C4-N14-O15 -96° | 13.8 |
| 5 | C1-C2-C3-C4 35°; C3-C4-C5-O6 -178°; C4-C5-O7-C8 178°; C5-O7-C8-C9 -63°; C3-C4-N14-O15 85° | 16.9 |